## Reaction enthalpies from bond strengths, computed (isolated molecules, 298.15 K, bond dissociation enthalpies in kcal/mol, ±0.6 kcal/mol)

COC(=O)c1cnc(Br)cn1 + chlorine, ClCl → hydrogen chloride, Cl + COC(=O)c1ncc(Br)nc1Cl
Broken: H-C in COC(=O)c1cnc(Br)cn1 110.1, Cl-Cl in chlorine, ClCl 57.8
Formed: H-Cl in hydrogen chloride, Cl 103.0, C-Cl in COC(=O)c1ncc(Br)nc1Cl 89.7
ΔH = 167.9 - 192.7 = -24.8 kcal/mol

COC(=O)c1cnc(C#N)cn1 + hydrogen sulfide, S → COC(=O)S + N#Cc1cnccn1
Broken: C-C in COC(=O)c1cnc(C#N)cn1 99.8, S-H in hydrogen sulfide, S 90.9
Formed: C-S in COC(=O)S 79.3, C-H in N#Cc1cnccn1 108.5
ΔH = 190.7 - 187.8 = 2.9 kcal/mol

COC(=O)c1cnc(C(C)=O)cn1 + chlorine, ClCl → acetyl chloride, CC(=O)Cl + COC(=O)c1cnc(Cl)cn1
Broken: C-C in COC(=O)c1cnc(C(C)=O)cn1 93.1, Cl-Cl in chlorine, ClCl 57.8
Formed: C-Cl in acetyl chloride, CC(=O)Cl 84.2, C-Cl in COC(=O)c1cnc(Cl)cn1 92.4
ΔH = 150.9 - 176.6 = -25.7 kcal/mol